Tautomers, computed (isolated molecules, 298.15 K, ±0.02 eV):

| tautomer A | tautomer B | ΔH (A to B) (eV) | ΔG (A to B) (eV) |
| --- | --- | --- | --- |
| C=C(O)Oc1cccnc1[N+](=O)[O-] | CC(=O)Oc1cccnc1[N+](=O)[O-] | -1.049 | -1.078 |
| C=C(O)Oc1ncccc1-c1ccccc1 | CC(=O)Oc1ncccc1-c1ccccc1 | -0.944 | -0.982 |
| C=C(O)Oc1ncccc1Br | CC(=O)Oc1ncccc1Br | -0.945 | -0.985 |